## Tautomers (calculated, gas phase, 298.15 K, from a machine-learned potential, ±0.5 kcal/mol)

tautomer A	tautomer B	ΔH (A to B) (kcal/mol)	ΔG (A to B) (kcal/mol)	B at equilibrium (%)
O=Cc1cccc2cc(S)[nH]c12	O=CC1=C2N=C(S)C=C2C=CC1	29.4	29.1	<1
O=Cc1cccc2cc(S)[nH]c12	O=CC1=C2NC(=S)C=C2C=CC1	18.4	18.6	<1
O=Cc1cccc2cc(S)[nH]c12	OC=C1CC=CC2=CC(=S)N=C21	34.1	34.6	<1
O=Cc1cccc2cc(S)[nH]c12	OC=c1cccc2c1=NC(=S)C2	20.9	21.8	<1